## Reaction thermochemistry (calculated, isolated molecules, 298.15 K, ±3 kJ/mol)

reaction: reaction enthalpy (kJ/mol)
CC(C)(C)CCC=O + C#N (hydrogen cyanide) -> CC(C)(C)CCC(O)C#N: -55
CC(C)(C)CCC=O + CN (methylamine) -> CN=CCCC(C)(C)C + O (water): -18
CC(C)(C)CCC=O + NO (hydroxylamine) -> CC(C)(C)CCC=NO + O (water): -52
CC(C)(C)CCC=O + CO (methanol) -> COC(O)CCC(C)(C)C: -48